Calculated tautomeric equilibria (gas phase, 298.15 K, ±1.5 to 4 kJ/mol)

tautomer A,tautomer B,ΔH (A to B) (kJ/mol),ΔG (A to B) (kJ/mol),B at equilibrium (%)
SC(=NC1CCC1)NC1CO1,S=C(NC1CCC1)NC1CO1,-55.8,-54.4,>99
SC(=NC1CO1)NC1CCC1,S=C(NC1CCC1)NC1CO1,-39.2,-38.9,>99
OC=CSc1cccnn1,O=CCSc1cccnn1,-35.1,-35.9,>99
CN(C)CN(C)C(O)=CC(C)(C)C,CN(C)CN(C)C(=O)CC(C)(C)C,-87.4,-91.3,>99
O=C(Oc1cccc(C(O)c2cccs2)c1)C1C=CC=N1,O=C(Oc1cccc(C(O)c2cccs2)c1)c1ccc[nH]1,-99.5,-97.9,>99
OC(Oc1cccc(C(O)c2cccs2)c1)=C1C=CC=N1,O=C(Oc1cccc(C(O)c2cccs2)c1)c1ccc[nH]1,-111.1,-112.9,>99
N=C(O)c1ccc(CN)cn1,NCc1ccc(C(N)=O)nc1,-48.0,-50.6,>99
CS(=O)(=O)c1cccc(OC=CO)c1,CS(=O)(=O)c1cccc(OCC=O)c1,-22.0,-21.8,>99
CS(=O)(=O)c1cc(C(=N)O)ccn1,CS(=O)(=O)c1cc(C(N)=O)ccn1,-49.5,-51.1,>99
C=C(O)Oc1cccc(S(=O)(=O)NCS)c1,CC(=O)Oc1cccc(S(=O)(=O)NCS)c1,-109.3,-109.6,>99
N=C(Cl)C(O)OCS,NC(Cl)C(=O)OCS,-78.2,-78.3,>99
NC(Cl)=C(O)OCS,NC(Cl)C(=O)OCS,-103.3,-103.3,>99
CCC=C(O)OO[N+](=O)[O-],CCCC(=O)OO[N+](=O)[O-],-96.5,-95.3,>99
C=C(O)NCC=COC(=C)O,CC(=O)NCC=COC(C)=O,-213.0,-218.0,>99
CC(=O)OC=CCN=C(C)O,CC(=O)NCC=COC(C)=O,-51.2,-58.1,>99
C=C(O)OC=CCN=C(C)O,CC(=O)NCC=COC(C)=O,-160.9,-165.4,>99
C=C(O)NCC=COC(C)=O,CC(=O)NCC=COC(C)=O,-106.0,-109.5,>99
C=C(O)NN1CCC(C(N)=O)CC1,CC(=O)NN1CCC(C(N)=O)CC1,-89.4,-93.4,>99
C=C(O)NN1CCC(C(=N)O)CC1,CC(=O)NN1CCC(C(N)=O)CC1,-137.6,-144.8,>99
C=C(O)NN1CCC(=C(N)O)CC1,CC(=O)NN1CCC(C(N)=O)CC1,-189.1,-193.6,>99
CC(O)=NN1CCC(=C(N)O)CC1,CC(=O)NN1CCC(C(N)=O)CC1,-119.0,-122.9,>99